**Reaction enthalpies from bond strengths (computed, isolated molecules, 298.15 K, bond dissociation enthalpies in kJ/mol, ±1.8 kJ/mol)**

CC(N)CN + Cl (hydrogen chloride) -> CC(N)CCl + N (ammonia)
Broken: C-N in CC(N)CN 365.8, Cl-H in Cl (hydrogen chloride) 431.1
Formed: C-Cl in CC(N)CCl 362.0, N-H in N (ammonia) 448.6
ΔH = 796.9 - 810.6 = -13.7 kJ/mol